Calculated heats of reaction (gas phase, 298.15 K, ±3 kJ/mol)

reaction: type; heat of reaction (kJ/mol); ΔG (kJ/mol)
- COc1cccnc1S + ClCl (chlorine) -> Sc1ncccc1OCCl + Cl (hydrogen chloride): chlorination of a saturated carbon; -110; -109
- COc1cccnc1S + O[N+](=O)[O-] (nitric acid) -> COc1cc([N+](=O)[O-])cnc1S + O (water): nitration of the aromatic ring with nitric acid; -123; -117
- c1nnc2cc3ccc(Sc4ccc5c(c4)CC5)cc3cc2n1 + ClCl (chlorine) -> Clc1c(Sc2ccc3c(c2)CC3)ccc2cc3nncnc3cc12 + Cl (hydrogen chloride): chlorination of the aromatic ring; -115; -112
- c1nnc2cc3ccc(Sc4ccc5c(c4)CC5)cc3cc2n1 + OO (hydrogen peroxide) -> O=S(c1ccc2c(c1)CC2)c1ccc2cc3nncnc3cc2c1 + O (water): oxidation of the sulfur atom with hydrogen peroxide; -199; -192
- CSC1CC(C(F)(F)Cl)C1NN + C (methane) -> CSC1CC(C)C1NN + FC(F)Cl: exchange of groups with methane; 42; 30
- CSC1CC(C(F)(F)Cl)C1NN + ClCl (chlorine) -> NNC1C(SCCl)CC1C(F)(F)Cl + Cl (hydrogen chloride): chlorination of a saturated carbon; -123; -118
- CC(=O)NCNC(=O)c1cccc(OC(C)=O)c1 + ClCl (chlorine) -> CC(=O)Oc1cccc(C(=O)NCNC(=O)CCl)c1 + Cl (hydrogen chloride): chlorination of a saturated carbon; -111; -104
- CC(=O)NCNC(=O)c1cccc(OC(C)=O)c1 + ClCl (chlorine) -> CC(=O)NC(Cl)NC(=O)c1cccc(OC(C)=O)c1 + Cl (hydrogen chloride): chlorination of a saturated carbon; -116; -113
- NC(Br)C(=O)OCC1CC1 + Cl (hydrogen chloride) -> NC(Cl)C(=O)OCC1CC1 + Br (hydrogen bromide): exchange of bromine for chlorine; 12; 11
- NC(Br)C(=O)OCC1CC1 + C (methane) -> CC(=O)OCC1CC1 + NCBr: exchange of groups with methane; 10; -4
- C[Si](C)(C)CC(C#N)S(C)(=O)=O + ClCl (chlorine) -> C[Si](C)(C)C(Cl)C(C#N)S(C)(=O)=O + Cl (hydrogen chloride): chlorination of a saturated carbon; -109; -106
- C[Si](C)(C)CC(C#N)S(C)(=O)=O + ClCl (chlorine) -> C[Si](C)(CCl)CC(C#N)S(C)(=O)=O + Cl (hydrogen chloride): chlorination of a saturated carbon; -110; -105
- C=CC=C(C(=O)C(C)(C)C)[Si](C)(C)C + C (methane) -> C=C (ethylene) + CC=C(C(=O)C(C)(C)C)[Si](C)(C)C: exchange of groups with methane; 37; 31
- C=CC=C(C(=O)C(C)(C)C)[Si](C)(C)C + Br (hydrogen bromide) -> C=CC(Br)C(C(=O)C(C)(C)C)[Si](C)(C)C: addition of hydrogen bromide to the C=C bond; -58; -8
- N#CCOC(=O)c1cccc(N)c1 + O (water) -> N#CCO + Nc1cccc(C(=O)O)c1: hydrolysis of the C(=O)-O bond; 11; 5
- N#CCOC(=O)c1cccc(N)c1 + O (water) -> NC(=O)COC(=O)c1cccc(N)c1: addition of water to the C≡N bond; -91; -40